# Computed geometry (isolated molecules, Å, at the energy minimum)

## CCO/C=C/NC(C)=O, C6H11NO2

20
C6H11NO2
C 1.946 3.367 0.652
C 1.082 2.144 0.484
O 1.814 1.203 -0.288
C 1.190 0.024 -0.528
C -0.033 -0.330 -0.123
N -0.578 -1.587 -0.426
C -1.840 -1.936 -0.040
C -2.291 -3.306 -0.478
O -2.556 -1.185 0.597
H 1.420 4.117 1.241
H 2.190 3.797 -0.317
H 2.872 3.111 1.161
H 0.148 2.384 -0.032
H 0.830 1.699 1.451
H 1.817 -0.637 -1.111
H -0.695 0.292 0.455
H -0.032 -2.247 -0.948
H -2.797 -3.785 0.355
H -3.012 -3.190 -1.285
H -1.474 -3.936 -0.822

Rotational constants (GHz): 5.195, 0.587, 0.532

## C[C@@H](N)C(=O)NCF, C4H9FN2O

17
C4H9FN2O
C 1.091 -0.912 1.559
C -0.278 -0.691 0.931
N -0.895 0.505 1.504
C -0.099 -0.550 -0.576
O 0.074 -1.520 -1.286
N -0.087 0.737 -1.029
C -0.005 1.043 -2.404
F -1.271 1.219 -2.951
H 1.712 -0.027 1.427
H 1.582 -1.763 1.093
H 0.990 -1.111 2.625
H -0.878 -1.593 1.066
H -0.733 0.537 2.501
H -1.897 0.495 1.366
H -0.303 1.446 -0.346
H 0.465 0.212 -2.921
H 0.532 1.975 -2.557

Rotational constants (GHz): 3.735, 1.179, 1.022